**Enthalpies of isomers, calculated (isolated molecules, 298.15 K, ±1.2 kJ/mol)**

C8H11NO3

isomer                                 relative enthalpy (kJ/mol)
CC(=O)C[C@@H]1NC(=O)[C@@H]1[C@H]1CO1   5
CC(=O)C[C@@H]1NC(=O)[C@H]1[C@@H]1CO1   4
CC(=O)C[C@@H]1NC(=O)[C@H]1[C@H]1CO1    2
CC(=O)C[C@@H]1NC(=O)[C@@H]1[C@@H]1CO1  0

C15H22BNO4

isomer                                                    relative enthalpy (kJ/mol)
C[C@@H]1N[C@@H](/C=C\c2cccc(B(O)O)c2)C[C@H](O)[C@@H]1CO   22
C[C@@H]1N[C@H](/C=C/c2cccc(B(O)O)c2)C[C@H](O)[C@@H]1CO    14
C[C@@H]1N[C@@H](/C=C/c2cccc(B(O)O)c2)C[C@@H](O)[C@@H]1CO  4
C[C@@H]1N[C@H](/C=C\c2cccc(B(O)O)c2)C[C@@H](O)[C@H]1CO    0

C12H17N

isomer                       relative enthalpy (kJ/mol)
NC[C@@H]1CCC[C@@H]1c1ccccc1  4
NC[C@@H]1CCC[C@H]1c1ccccc1   0

C4H5N3

isomer            relative enthalpy (kJ/mol)
C#CCCN=[N+]=[N-]  375
N#CC1=NNCC1       168
N#CCNCC#N         129
Nc1cccnn1         113
Nc1cncnc1         49
Nc1cnccn1         38
Nc1ccncn1         7
Nc1ncccn1         0

C8H17BO3

isomer                       relative enthalpy (kJ/mol)
OCC[C@H]1CC[C@@H](B(O)O)CC1  25
OCC[C@H]1CC[C@H](B(O)O)CC1   0

C14H23BrN3PS

isomer                                                relative enthalpy (kJ/mol)
CP(C)[C@@H]1c2nc(CN)sc2CC[C@@H]2[C@H](Br)CC[C@@]21N   22
CP(C)[C@@H]1c2nc(CN)sc2CC[C@@H]2[C@H](Br)CC[C@]21N    19
CP(C)[C@@H]1c2nc(CN)sc2CC[C@@H]2[C@@H](Br)CC[C@@]21N  4
CP(C)[C@@H]1c2nc(CN)sc2CC[C@@H]2[C@@H](Br)CC[C@]21N   0

C4H8O3S

isomer              relative enthalpy (kJ/mol)
O=S(=O)(O)CC1CC1    131
CSCC(=O)OCO         42
O=C(O)C[C@@H](O)CS  0

C12H19N5SSi

isomer                                 relative enthalpy (kJ/mol)
CC(C)C[Si@@](C)(C/N=C\c1nncs1)n1ccnc1  14
CC(C)C[Si@@](C)(C/N=C/c1nncs1)n1ccnc1  0